Geometry (calculated, isolated molecules, Å, at the energy minimum):

28
C9H13BrClF2NO
H 2.48 2.81 -1.36
C 2.28 1.74 -1.42
H -2.22 0.06 1.34
C 0.89 -0.81 0.90
C -1.84 -1.97 1.53
H -1.17 -2.79 1.27
H 2.01 1.50 -2.44
C -1.40 -0.60 1.05
N -0.10 2.13 -0.71
H -0.12 -0.50 2.83
H 1.47 1.67 0.55
H -2.11 -1.26 -0.92
C -0.01 -0.85 -1.26
H 0.05 3.10 -0.44
C 0.99 -0.13 -0.39
C -1.36 -0.57 -0.53
Cl 0.32 -2.59 -1.42
F -3.06 -2.27 1.01
O 2.17 -0.62 0.27
H -1.65 0.44 -0.82
Br -0.19 -0.18 -3.11
H 3.18 1.20 -1.15
C -0.10 -0.14 1.81
F -1.98 -1.97 2.88
H -0.05 0.95 1.81
H 0.68 -1.87 0.85
H -0.30 2.14 -1.70
C 1.14 1.39 -0.45
SMILES: C[C@@H](N)[C@@]12O[C@H]1C[C@H](C(F)F)C[C@@]2(Cl)Br